Geometry (computed, isolated molecules, Å, at the energy minimum)

42
C15H22N4S
C -2.158 -0.855 -1.922
C -1.826 -2.993 -0.382
H -0.221 2.904 0.376
H -2.130 -0.839 -3.011
H 0.081 -2.683 -2.477
C 1.699 -1.490 -1.670
N 0.964 0.503 1.005
H -2.869 1.185 -2.211
H 2.195 0.528 -2.153
H 1.933 -1.338 0.874
N -0.039 3.823 2.196
H 0.189 4.514 4.138
C -0.736 -1.011 -1.344
C 0.969 0.727 -0.447
C -0.369 0.467 -1.134
H 2.444 -1.809 -2.400
C 0.299 -1.633 -2.274
C -0.912 -1.824 -0.053
H -1.654 0.831 0.385
H 0.035 -2.178 0.350
H -2.267 -3.438 0.507
H 2.987 -0.034 -0.704
S -3.152 -2.289 -1.404
H 2.701 -0.199 1.993
H 0.259 -1.111 -3.235
C 0.726 1.581 1.836
H 1.139 2.349 4.963
C 1.747 -0.567 1.608
H -1.384 -1.211 0.717
C 0.141 2.793 1.387
C 2.038 -0.054 -1.242
H 1.796 -2.181 -0.833
H -1.302 -3.770 -0.937
H -0.245 0.881 -2.145
C 0.333 3.673 3.476
H -3.549 0.420 -0.772
N 1.070 1.436 3.118
H 1.205 -0.998 2.446
N -1.554 1.110 -0.585
H 1.208 1.783 -0.593
C 0.863 2.481 3.925
C -2.650 0.519 -1.375
SMILES: CN(c1cnccn1)[C@H]1CCC[C@]23CCS[C@H]2CN[C@@H]13